## Tautomeric equilibria, computed (isolated molecules, 298.15 K, ±0.6 kcal/mol)

| tautomer A | tautomer B | ΔH (A to B) (kcal/mol) | ΔG (A to B) (kcal/mol) | B at equilibrium (%) |
| --- | --- | --- | --- | --- |
| CN(C)C1CC=C(O)C(N(C)C)C1 | CN(C)C1CCC(=O)C(N(C)C)C1 | -6.4 | -6.7 | >99 |
| CN(C)C1=C(O)CCC(N(C)C)C1 | CN(C)C1CCC(=O)C(N(C)C)C1 | -4.1 | -3.8 | >99 |
| CN(C)C1C=C(S)C(O)CC1 | CN(C)C1CCC(=O)C(S)C1 | -10.6 | -9.6 | >99 |
| CN(C)C1CCC(O)C(=S)C1 | CN(C)C1CCC(=O)C(S)C1 | -7.1 | -6.6 | >99 |
| CN(C)C1CCC(O)=C(S)C1 | CN(C)C1CCC(=O)C(S)C1 | -4.3 | -3.5 | >99 |
| CN(C)C1CC=C(O)C(S)C1 | CN(C)C1CCC(=O)C(S)C1 | -8.1 | -7.5 | >99 |
| CN(C)C1CC=C(O)C([N+](=O)[O-])C1 | CN(C)C1CCC(=O)C([N+](=O)[O-])C1 | -7.4 | -7.6 | >99 |
| CN(C)C1CCC(=O)C(=[N+]([O-])O)C1 | CN(C)C1CCC(=O)C([N+](=O)[O-])C1 | -2.5 | -3.1 | >99 |
| CN(C)C1CC=C(O)C(=[N+]([O-])O)C1 | CN(C)C1CCC(=O)C([N+](=O)[O-])C1 | -12.6 | -12.6 | >99 |
| CN(C)C1CCC(O)=C([N+](=O)[O-])C1 | CN(C)C1CCC(=O)C([N+](=O)[O-])C1 | 1.1 | 0.3 | 37 |